Conformers, calculated (isolated molecules, atoms numbered as in the SMILES, hydrogens last, from a machine-learned potential, ±0.004 eV)

Cc1cccc(C(=O)NCC#N)c1:

| conformer | shape | relative energy (eV) |
| --- | --- | --- |
| 1 | C5-C6-C7-O8 156°; C6-C7-N9-C10 -173°; C7-N9-C10-C11 86° | 0.000 |
| 2 | C5-C6-C7-O8 -157°; C6-C7-N9-C10 175°; C7-N9-C10-C11 175° | 0.002 |
| 3 | C5-C6-C7-O8 158°; C6-C7-N9-C10 -176°; C7-N9-C10-C11 -157° | 0.002 |
| 4 | C5-C6-C7-O8 23°; C6-C7-N9-C10 176°; C7-N9-C10-C11 161° | 0.007 |
| 5 | C5-C6-C7-O8 -23°; C6-C7-N9-C10 -173°; C7-N9-C10-C11 86° | 0.008 |

Cc1cccc(C(=O)NCC(N)=O)c1:

| conformer | shape | relative energy (eV) |
| --- | --- | --- |
| 1 | C5-C6-C7-O8 -156°; C6-C7-N9-C10 -178°; C7-N9-C10-C11 -83°; N9-C10-C11-N12 67°; C10-C11-N12-H24 -4°; hydrogen bond N12-H···O8 2.01 Å | 0.000 |
| 2 | C5-C6-C7-O8 25°; C6-C7-N9-C10 180°; C7-N9-C10-C11 -82°; N9-C10-C11-N12 68°; C10-C11-N12-H24 -175°; hydrogen bond N12-H···O8 2.02 Å | 0.005 |
| 3 | C5-C6-C7-O8 155°; C6-C7-N9-C10 -179°; C7-N9-C10-C11 -83°; N9-C10-C11-N12 70°; C10-C11-N12-H24 -174°; hydrogen bond N12-H···O8 2.04 Å | 0.009 |
| 4 | C5-C6-C7-O8 163°; C6-C7-N9-C10 -177°; C7-N9-C10-C11 174°; N9-C10-C11-N12 175°; C10-C11-N12-H24 -1° | 0.035 |

Cc1cccc(C(=O)NCN(C)C)c1:

| conformer | shape | relative energy (eV) |
| --- | --- | --- |
| 1 | C5-C6-C7-O8 155°; C6-C7-N9-C10 180°; C7-N9-C10-N11 -99°; N9-C10-N11-C12 -62° | 0.000 |
| 2 | C5-C6-C7-O8 25°; C6-C7-N9-C10 -179°; C7-N9-C10-N11 99°; N9-C10-N11-C12 -63° | 0.008 |
| 3 | C5-C6-C7-O8 154°; C6-C7-N9-C10 174°; C7-N9-C10-N11 -109°; N9-C10-N11-C12 70° | 0.030 |
| 4 | C5-C6-C7-O8 25°; C6-C7-N9-C10 -173°; C7-N9-C10-N11 109°; N9-C10-N11-C12 168° | 0.035 |
| 5 | C5-C6-C7-O8 26°; C6-C7-N9-C10 -173°; C7-N9-C10-N11 109°; N9-C10-N11-C12 168° | 0.036 |

Cc1cccc(C(=O)NCO)c1:

| conformer | shape | relative energy (eV) |
| --- | --- | --- |
| 1 | C5-C6-C7-O8 -159°; C6-C7-N9-C10 175°; C7-N9-C10-O11 -64°; N9-C10-O11-H22 68°; hydrogen bond O11-H···O8 2.28 Å | 0.000 |
| 2 | C5-C6-C7-O8 -159°; C6-C7-N9-C10 176°; C7-N9-C10-O11 -64°; N9-C10-O11-H22 67°; hydrogen bond O11-H···O8 2.28 Å | 0.001 |
| 3 | C5-C6-C7-O8 -21°; C6-C7-N9-C10 -176°; C7-N9-C10-O11 64°; N9-C10-O11-H22 -67°; hydrogen bond O11-H···O8 2.28 Å | 0.007 |
| 4 | C5-C6-C7-O8 19°; C6-C7-N9-C10 -177°; C7-N9-C10-O11 65°; N9-C10-O11-H22 -67°; hydrogen bond O11-H···O8 2.29 Å | 0.039 |

Cc1cccc(C(=O)NCS(C)(=O)=O)c1:

| conformer | shape | relative energy (eV) |
| --- | --- | --- |
| 1 | C5-C6-C7-O8 160°; C6-C7-N9-C10 -175°; C7-N9-C10-S11 96°; N9-C10-S11-C12 -69° | 0.000 |
| 2 | C5-C6-C7-O8 -158°; C6-C7-N9-C10 177°; C7-N9-C10-S11 -95°; N9-C10-S11-C12 68° | 0.003 |
| 3 | C5-C6-C7-O8 155°; C6-C7-N9-C10 174°; C7-N9-C10-S11 -97°; N9-C10-S11-C12 68° | 0.004 |
| 4 | C5-C6-C7-O8 152°; C6-C7-N9-C10 171°; C7-N9-C10-S11 -98°; N9-C10-S11-C12 68° | 0.005 |
| 5 | C5-C6-C7-O8 -23°; C6-C7-N9-C10 174°; C7-N9-C10-S11 -97°; N9-C10-S11-C12 69° | 0.007 |

N#CCNC(=O)c1cccc(-c2ccccc2)c1:

| conformer | shape | relative energy (eV) |
| --- | --- | --- |
| 1 | C2-C3-N4-C5 -90°; C3-N4-C5-O6 -8°; N4-C5-C7-C8 23°; C10-C11-C12-C13 -38° | 0.000 |
| 2 | C2-C3-N4-C5 85°; C3-N4-C5-O6 7°; N4-C5-C7-C8 157°; C10-C11-C12-C13 -41° | 0.000 |
| 3 | C2-C3-N4-C5 134°; C3-N4-C5-O6 -2°; N4-C5-C7-C8 24°; C10-C11-C12-C13 -38° | 0.002 |
| 4 | C2-C3-N4-C5 -177°; C3-N4-C5-O6 5°; N4-C5-C7-C8 158°; C10-C11-C12-C13 141° | 0.004 |
| 5 | C2-C3-N4-C5 120°; C3-N4-C5-O6 2°; N4-C5-C7-C8 24°; C10-C11-C12-C13 -142° | 0.009 |